Calculated positions (Å), relaxed molecules. Atoms in the order of the SMILES, hydrogens last

**C=CC[C@H](O)/C=C\F**

Bonds of each atom but hydrogen, with their lengths:
C1: C2 1.334, H9 1.083, H10 1.079
C2: C1 1.334, C3 1.496, H11 1.086
C3: C2 1.496, C4 1.535, H12 1.091, H13 1.092
C4: C3 1.535, O5 1.420, C6 1.493, H14 1.094
O5: C4 1.420, H15 0.962
C6: C4 1.493, C7 1.322, H16 1.081
C7: C6 1.322, F8 1.347, H17 1.080
F8: C7 1.347

Double bonds: C1=C2, C6=C7

Angles: C1–C2–C3 124°, C2–C3–C4 111°, C3–C4–O5 111°, C3–C4–C6 111°, O5–C4–C6 107°, C4–C6–C7 125°, C6–C7–F8 122°

| atom | x (Å) | y (Å) | z (Å) |
| --- | --- | --- | --- |
| C1 | 0.126 | 2.554 | 1.281 |
| C2 | 0.719 | 1.675 | 0.471 |
| C3 | 0.560 | 0.192 | 0.581 |
| C4 | -0.351 | -0.344 | -0.532 |
| O5 | -1.649 | 0.222 | -0.432 |
| C6 | -0.519 | -1.823 | -0.420 |
| C7 | 0.090 | -2.716 | -1.182 |
| F8 | 0.933 | -2.354 | -2.168 |
| H9 | -0.481 | 2.223 | 2.114 |
| H10 | 0.246 | 3.618 | 1.144 |
| H11 | 1.322 | 2.039 | -0.355 |
| H12 | 1.528 | -0.304 | 0.499 |
| H13 | 0.119 | -0.072 | 1.544 |
| H14 | 0.095 | -0.101 | -1.501 |
| H15 | -1.539 | 1.168 | -0.294 |
| H16 | -1.182 | -2.190 | 0.351 |
| H17 | -0.013 | -3.788 | -1.103 |

**COC(=O)/C=C(/C)CC(C)=O**

Bonds of each atom but hydrogen, with their lengths:
C1: O2 1.429, H12 1.084, H13 1.086, H14 1.086
O2: C1 1.429, C3 1.345
C3: O2 1.345, O4 1.212, C5 1.468
O4: C3 1.212
C5: C3 1.468, C6 1.341, H15 1.081
C6: C5 1.341, C7 1.494, C8 1.501
C7: C6 1.494, H16 1.088, H17 1.091, H18 1.092
C8: C6 1.501, C9 1.524, H19 1.088, H20 1.094
C9: C8 1.524, C10 1.502, O11 1.210
C10: C9 1.502, H21 1.086, H22 1.089, H23 1.089
O11: C9 1.210

Double bonds: C3=O4, C5=C6, C9=O11

Angles: C1–O2–C3 115°, O2–C3–O4 123°, O2–C3–C5 111°, O4–C3–C5 127°, C3–C5–C6 124°, C5–C6–C7 121°, C5–C6–C8 123°, C7–C6–C8 116°, C6–C8–C9 112°, C8–C9–C10 116°, C8–C9–O11 121°, C10–C9–O11 123°

| atom | x (Å) | y (Å) | z (Å) |
| --- | --- | --- | --- |
| C1 | -2.679 | 1.527 | 2.202 |
| O2 | -2.131 | 1.683 | 0.891 |
| C3 | -1.211 | 0.761 | 0.557 |
| O4 | -0.883 | -0.135 | 1.305 |
| C5 | -0.682 | 1.020 | -0.788 |
| C6 | 0.169 | 0.204 | -1.427 |
| C7 | 0.740 | 0.578 | -2.756 |
| C8 | 0.645 | -1.097 | -0.848 |
| C9 | 1.756 | -0.900 | 0.176 |
| C10 | 1.903 | -1.993 | 1.196 |
| O11 | 2.477 | 0.071 | 0.147 |
| H12 | -3.377 | 2.348 | 2.324 |
| H13 | -3.191 | 0.573 | 2.287 |
| H14 | -1.892 | 1.578 | 2.948 |
| H15 | -0.998 | 1.945 | -1.250 |
| H16 | 0.363 | 1.536 | -3.107 |
| H17 | 0.512 | -0.187 | -3.500 |
| H18 | 1.827 | 0.636 | -2.670 |
| H19 | -0.166 | -1.649 | -0.378 |
| H20 | 1.062 | -1.724 | -1.641 |
| H21 | 2.811 | -1.846 | 1.774 |
| H22 | 1.916 | -2.968 | 0.710 |
| H23 | 1.032 | -1.961 | 1.849 |